**Computed acidities (gas phase, 298.15 K, machine-learned potential, ±0.5 kcal/mol)**

**NC(=O)c1ncc(F)cn1**

ion formed: atom | deprotonation enthalpy (kcal/mol)
[NH-]C(=O)c1ncc(F)cn1: N | 359.5

**C#CCPOc1ccccc1**

[C-]#CCPOc1ccccc1: C | 370.3